## Computed reaction enthalpies from bond strengths (isolated molecules, 298.15 K, bond dissociation enthalpies in kJ/mol, from a machine-learned potential, ±3 kJ/mol)

COC(=O)c1ccc2cc(Cl)oc2c1 + N → CON + O=Cc1ccc2cc(Cl)oc2c1
Broken: O-C in COC(=O)c1ccc2cc(Cl)oc2c1 421, N-H in N 449
Formed: O-N in CON 231, C-H in O=Cc1ccc2cc(Cl)oc2c1 381
ΔH = 870 - 612 = 258 kJ/mol

COC(=O)c1ccc2cc(O)oc2c1 + O → OO + COC(=O)c1ccc2ccoc2c1
Broken: O-C in COC(=O)c1ccc2cc(O)oc2c1 502, O-H in O 496
Formed: O-O in OO 210, C-H in COC(=O)c1ccc2ccoc2c1 500
ΔH = 998 - 710 = 288 kJ/mol